Computed positions (Å), relaxed molecules. Atoms in the order of the SMILES, hydrogens last

## C=C/C=C\O[C@@H](C=C)OC(F)(F)F

Bonds of each atom but hydrogen, with their lengths:
C1: C2 1.34, H14 1.08, H15 1.08
C2: C1 1.34, C3 1.46, H16 1.08
C3: C2 1.46, C4 1.34, H17 1.08
C4: C3 1.34, O5 1.38, H18 1.08
O5: C4 1.38, C6 1.37
C6: O5 1.37, C7 1.49, O9 1.46, H19 1.10
C7: C6 1.49, C8 1.33, H20 1.08
C8: C7 1.33, H21 1.08, H22 1.08
O9: C6 1.46, C10 1.34
C10: O9 1.34, F11 1.33, F12 1.35, F13 1.32
F11: C10 1.33
F12: C10 1.35
F13: C10 1.32

atom x y z
C1 -4.05 0.85 0.78
C2 -2.77 0.50 0.62
C3 -1.70 1.47 0.44
C4 -0.41 1.15 0.30
O5 0.01 -0.16 0.35
C6 1.31 -0.38 -0.04
C7 1.74 -1.76 0.33
C8 1.02 -2.58 1.09
O9 1.37 -0.25 -1.49
C10 2.37 0.50 -1.96
F11 3.57 0.05 -1.59
F12 2.31 1.78 -1.55
F13 2.31 0.49 -3.28
H14 -4.35 1.89 0.79
H15 -4.82 0.10 0.90
H16 -2.49 -0.54 0.60
H17 -1.95 2.52 0.43
H18 0.37 1.89 0.16
H19 1.98 0.38 0.39
H20 2.70 -2.05 -0.07
H21 0.06 -2.28 1.48
H22 1.39 -3.57 1.33

## C#C[C@@H]1C(=O)NC(=O)[C@H]1c1ccc(N)cc1

Bonds of each atom but hydrogen, with their lengths:
C1: C2 1.21, H17 1.06
C2: C1 1.21, C3 1.45
C3: C2 1.45, C4 1.53, C9 1.55, H18 1.09
C4: C3 1.53, O5 1.20, N6 1.37
O5: C4 1.20
N6: C4 1.37, C7 1.39, H19 1.01
C7: N6 1.39, O8 1.20, C9 1.53
O8: C7 1.20
C9: C3 1.55, C7 1.53, C10 1.50, H20 1.10
C10: C9 1.50, C11 1.40, C16 1.39
C11: C10 1.40, C12 1.38, H21 1.08
C12: C11 1.38, C13 1.40, H22 1.09
C13: C12 1.40, N14 1.40, C15 1.39
N14: C13 1.40, H23 1.00, H24 1.01
C15: C13 1.39, C16 1.39, H25 1.08
C16: C10 1.39, C15 1.39, H26 1.09

atom x y z
C1 -2.03 -3.35 0.74
C2 -1.02 -2.82 0.35
C3 0.19 -2.14 -0.08
C4 1.43 -3.04 -0.05
O5 1.52 -4.18 -0.42
N6 2.46 -2.27 0.43
C7 2.10 -1.00 0.87
O8 2.86 -0.17 1.28
C9 0.58 -0.91 0.77
C10 0.07 0.40 0.26
C11 -1.06 0.99 0.83
C12 -1.57 2.18 0.34
C13 -0.96 2.82 -0.74
N14 -1.51 3.99 -1.28
C15 0.16 2.23 -1.32
C16 0.67 1.04 -0.82
H17 -2.91 -3.83 1.07
H18 0.08 -1.82 -1.12
H19 3.41 -2.60 0.48
H20 0.21 -1.07 1.79
H21 -1.54 0.52 1.68
H22 -2.45 2.62 0.80
H23 -2.06 4.52 -0.64
H24 -0.84 4.57 -1.77
H25 0.64 2.71 -2.16
H26 1.56 0.62 -1.28